Enthalpies of isomers, computed (isolated molecules, 298.15 K)

**C9H13N5OS2 (±0.7 kcal/mol)**

| isomer | enthalpy above the lowest of these (kcal/mol) |
| --- | --- |
| COCC(C)(C)n1ncnc1Sc1nncs1 | 0.0 |
| N[C@@H]1[C@@H]2CCS[C@@H]2[C@@H]1SCc1nnn(C=O)n1 | 10.1 |

**C9H16N2O2 (±0.2 kcal/mol)**

| isomer | enthalpy above the lowest of these (kcal/mol) |
| --- | --- |
| C=C[C@@H](CN)OC/C=C\NC(C)=O | 0.0 |
| C=C[C@@H](CN)OC/C=C/NC(C)=O | 1.8 |

**C10H9ClN8O (±0.3 kcal/mol)**

| isomer | enthalpy above the lowest of these (kcal/mol) |
| --- | --- |
| C#C[C@@](O)(Cl)c1ccc(/N=N/c2nnn(CN)n2)cn1 | 0.0 |
| C#C[C@@](O)(Cl)c1ccc(/N=N\c2nnn(CN)n2)cn1 | 8.1 |

**C10H11ClO3 (±0.6 kcal/mol)**

| isomer | enthalpy above the lowest of these (kcal/mol) |
| --- | --- |
| CCOC(=O)OCc1ccc(Cl)cc1 | 0.0 |
| O=C(OCCl)OCCc1ccccc1 | 2.5 |
| O=C(OCCl)[C@@H](O)Cc1ccccc1 | 4.6 |
| COCC(=O)[C@@H](O)c1ccc(Cl)cc1 | 25.4 |
| C=C[C@@H](CCl)OC(=O)Cc1ccco1 | 32.4 |

**C9H17F2NSi (±0.2 kcal/mol)**

| isomer | enthalpy above the lowest of these (kcal/mol) |
| --- | --- |
| CC[Si](C)(C)[C@H]1[C@]2(F)CCN[C@]12F | 0.0 |
| CC[Si](C)(C)[C@@H]1[C@]2(F)CCN[C@]12F | 3.6 |

**C6H7NOS2 (±0.2 kcal/mol)**

| isomer | enthalpy above the lowest of these (kcal/mol) |
| --- | --- |
| O/N=C(\CS)c1cccs1 | 0.0 |
| O/N=C(/CS)c1cccs1 | 0.4 |